Geometry, calculated (isolated molecules, Å, at the energy minimum)

27
C9H12BrN2OPS
C -0.432 1.696 -0.518
H -4.020 0.243 1.832
H -5.330 -0.028 0.681
C 4.205 -0.839 0.814
H 5.569 -0.456 -0.909
H -0.382 2.719 -0.867
C -1.661 -0.166 -0.093
N 0.730 1.159 -0.117
H -3.664 0.377 -2.044
H -0.546 -1.836 0.703
Br 2.874 1.194 2.393
C -4.276 0.231 0.773
H -3.172 -1.269 -2.506
C 0.662 -0.083 0.308
H 4.617 -1.028 1.801
P -3.284 -1.050 -0.089
C 5.032 0.057 -0.118
H -4.820 -0.976 -1.949
C -0.525 -0.817 0.346
C -3.779 -0.683 -1.818
H 3.955 -1.780 0.326
S 3.522 0.928 -0.688
O 1.789 -0.704 0.720
C 2.961 0.045 0.790
N -1.617 1.113 -0.531
H -4.101 1.217 0.344
H 5.694 0.736 0.413

Structure: CP(C)c1cc(O[C@@]2(Br)CCS2)ncn1

52
C17H29F3NOP
C 0.555 1.537 -3.421
C 2.208 3.639 2.551
H 0.205 -4.730 -0.515
C 1.355 2.498 3.102
C -0.868 -1.015 0.464
H -1.410 1.596 3.408
H -1.342 1.752 -1.184
H 0.161 3.756 4.410
H 3.085 1.453 3.872
H -0.742 -2.629 -3.265
F -0.831 -1.827 1.515
C -0.027 -2.749 -1.226
F -3.137 -3.200 -3.235
N -0.422 -1.385 -0.778
H -1.686 0.509 -5.136
H 0.622 1.930 1.164
H -0.355 0.291 2.856
C -1.816 0.218 -4.093
O -1.793 0.975 1.536
H 0.631 -3.522 0.694
C 1.412 -2.711 -1.738
H 2.607 0.943 2.251
C -2.439 -3.009 -2.079
H 1.652 3.157 5.141
H 2.079 -2.404 -0.933
H -0.318 3.200 1.933
H 0.275 2.078 4.949
H -2.320 1.021 -3.555
P -0.164 -0.150 -3.377
C -0.080 -3.769 -0.089
H 1.624 4.558 2.472
H -0.102 2.288 -2.984
F -2.892 -3.941 -1.195
H -2.700 -2.026 -1.689
H -2.441 -0.674 -4.068
H 1.703 -3.709 -2.066
H 1.683 0.411 3.659
C -1.112 0.758 -0.842
H 1.505 1.542 -2.891
H 3.060 3.834 3.204
C -0.969 -3.191 -2.360
C 0.826 2.893 4.480
C 0.200 2.256 2.119
C -1.290 0.289 0.473
H 0.741 1.798 -4.464
H 1.525 -2.029 -2.576
C -0.587 -0.265 -1.610
C 2.229 1.250 3.227
C -0.826 1.232 2.565
H -0.796 -4.246 -2.579
H 2.590 3.394 1.559
H -1.068 -3.874 0.345

Structure: CP(C)c1cc(OCCC(C)(C)C)c(F)n1C(C)(C)CC(F)F

38
C11H22N2P2Si
N 0.995 0.531 0.023
H -1.217 2.163 -1.897
C -3.676 1.168 -2.426
C -1.695 0.560 -0.511
H 1.827 3.907 0.323
H 2.790 2.417 0.471
H 3.068 -1.574 1.052
H -3.503 2.243 -2.456
N -1.207 -0.308 0.384
Si 0.744 -1.558 1.883
C -3.735 -1.259 -1.000
C -0.847 1.454 -1.171
H 0.168 -0.189 3.864
C 2.500 3.227 -0.198
H 3.384 3.788 -0.500
C 2.593 -1.396 2.017
H 3.208 0.687 -1.369
P 1.680 2.568 -1.703
H 0.513 -4.022 1.996
C 0.249 -3.250 1.272
H 3.847 1.887 -2.522
H -1.178 -1.226 3.389
C 0.507 1.407 -0.870
H 2.998 -2.113 2.734
H 2.597 0.754 -3.039
H -3.453 -1.793 -0.096
H -0.828 -3.289 1.109
H -4.701 0.993 -2.751
H -4.785 -1.454 -1.210
C 2.958 1.346 -2.200
C 0.120 -0.296 0.615
H -2.995 0.673 -3.118
H 0.195 -1.906 4.271
H -3.125 -1.614 -1.831
C -0.095 -1.185 3.505
H 0.743 -3.489 0.329
H 2.872 -0.393 2.341
P -3.514 0.539 -0.709

Structure: CP(C)c1cc(P(C)C)nc([Si](C)(C)C)n1

24
C7H13NP2S
H 0.664 -3.931 -1.148
H -1.242 0.761 -1.225
H 1.204 -3.868 -2.830
P -0.095 -1.926 -2.270
S 0.730 -0.306 1.525
C 1.078 -3.284 -1.919
H 1.173 3.097 2.070
H 0.463 0.083 -3.526
H 0.554 1.975 3.301
C 0.949 -0.878 -3.366
H 2.043 -2.911 -1.580
H -3.023 1.064 2.069
H 1.940 -0.714 -2.943
H -1.748 0.837 3.283
H -2.674 2.354 3.222
C -0.594 0.280 -0.507
N 0.826 -1.381 0.277
C -2.228 1.559 2.623
P -1.038 2.310 1.439
C -0.325 0.789 0.740
H -0.066 3.631 3.207
C 0.287 2.784 2.620
H 1.045 -1.372 -4.332
C 0.080 -0.955 -0.730

Structure: CP(C)c1cc(P(C)C)sn1

42
C16H19BrNO3PS
H 0.692 1.698 -2.660
H -1.485 -3.588 -1.802
H 0.811 -3.241 -1.995
O -0.457 -5.016 0.225
H -1.753 -3.740 1.230
H -1.304 1.633 1.134
C 1.807 -0.547 -0.228
O 3.123 1.099 1.264
C 1.663 2.544 -0.932
C 0.617 2.401 -1.841
C -0.665 4.042 -0.606
P -2.047 -0.730 1.222
H 3.016 1.473 -2.050
C -2.205 1.069 0.888
H 2.807 -1.801 -1.655
H 0.294 4.845 1.131
C -0.429 -2.164 -0.617
C 1.884 -1.607 -1.126
H -1.570 4.619 -0.489
H -0.524 0.004 3.029
H 2.372 3.515 0.837
H -3.034 1.455 1.482
C -0.494 -1.092 0.292
N 2.855 1.785 -1.101
H 0.624 0.533 1.174
H -2.529 -2.573 -0.798
H 0.300 -4.471 0.453
H -2.442 1.225 -0.165
C 0.637 -0.293 0.475
H -2.453 -4.864 0.063
Br -1.957 2.948 -2.887
C -1.613 -4.197 0.245
C -1.380 -0.664 2.933
H -1.087 -1.664 3.250
C -1.581 -3.110 -0.827
C 0.385 4.159 0.300
S 3.173 0.545 -0.047
O 4.337 -0.090 -0.566
C -0.530 3.161 -1.669
C 0.766 -2.407 -1.306
H -2.173 -0.318 3.596
C 1.551 3.422 0.143

Structure: CP(C)c1cc(S(=O)(=O)Nc2cccc(Br)c2)ccc1CCO

33
C13H12BrO5PS
C -2.308 -0.937 0.211
C 0.864 2.718 -1.998
H -0.847 -4.450 -0.822
C 0.126 -4.496 -0.335
H 2.578 3.989 0.633
H 0.851 -3.935 -0.922
C -1.365 -4.777 2.018
C -0.284 2.242 0.071
H 0.414 -0.699 2.030
C 1.862 3.376 -1.285
C 1.794 3.471 0.101
O 2.989 3.832 -3.310
C -1.442 -0.135 0.883
H -3.206 -0.724 -0.339
H 0.917 2.647 -3.073
S -1.619 1.580 1.051
C 3.025 3.997 -1.974
H 0.645 2.962 1.848
H 3.776 4.272 -3.655
C -0.211 2.155 -1.321
O -1.915 -2.218 0.296
C -0.428 -0.987 1.426
C -0.750 -2.251 1.044
H -1.067 -5.819 2.134
Br -1.512 1.293 -2.376
P 0.071 -3.828 1.376
O -1.316 1.921 2.407
H -1.645 -4.394 2.998
O -2.863 1.959 0.460
H 0.455 -5.534 -0.289
C 0.725 2.901 0.773
O 3.909 4.588 -1.411
H -2.223 -4.722 1.350

Structure: CP(C)c1cc(S(=O)(=O)c2ccc(C(=O)O)cc2Br)co1